**Bonds broken and formed (computed, gas phase, 298.15 K, bond dissociation enthalpies in kcal/mol, ±0.4 kcal/mol)**

NCCC(=O)F + methane, C -> methylamine, CN + CCC(=O)F: ΔH 4.0 kcal/mol
  broken: N-C in NCCC(=O)F 85.7, C-H in methane, C 104.7
  formed: N-C in methylamine, CN 84.2, C-H in CCC(=O)F 102.2

Nc1ccc(CC(=O)F)cc1 + hydrogen, [H][H] -> ammonia, N + O=C(F)Cc1ccccc1: ΔH -11.5 kcal/mol
  broken: N-C in Nc1ccc(CC(=O)F)cc1 104.5, H-H in hydrogen, [H][H] 104.1
  formed: N-H in ammonia, N 107.2, C-H in O=C(F)Cc1ccccc1 112.9

O=C(F)CS + ammonia, N -> NF + O=CCS: ΔH 67.2 kcal/mol
  broken: F-C in O=C(F)CS 119.4, N-H in ammonia, N 107.2
  formed: F-N in NF 69.7, C-H in O=CCS 89.7